Conformers, computed (isolated molecules, atoms numbered as in the SMILES, hydrogens last, from a machine-learned potential, ±0.004 eV)

**C#CCCC(=O)/N=C\C(F)(F)F**

conformer,shape,ΔE (eV)
1,C2-C3-C4-C5 180°; C3-C4-C5-O6 -8°; C4-C5-N7-C8 -103°; N7-C8-C9-F10 -105°,0.000
2,C2-C3-C4-C5 73°; C3-C4-C5-O6 14°; C4-C5-N7-C8 106°; N7-C8-C9-F10 -137°,0.032
3,C2-C3-C4-C5 70°; C3-C4-C5-O6 176°; C4-C5-N7-C8 -108°; N7-C8-C9-F10 138°,0.045

**OCC/C=C/CC(F)F**

conformer,shape,ΔE (eV)
1,H10-O1-C2-C3 -54°; O1-C2-C3-C4 64°; C2-C3-C4-C5 -104°; C4-C5-C6-C7 -114°; C5-C6-C7-F8 57°,0.000
2,H10-O1-C2-C3 -51°; O1-C2-C3-C4 64°; C2-C3-C4-C5 -109°; C4-C5-C6-C7 111°; C5-C6-C7-F8 -67°,0.024
3,H10-O1-C2-C3 -69°; O1-C2-C3-C4 -61°; C2-C3-C4-C5 -125°; C4-C5-C6-C7 -118°; C5-C6-C7-F8 -179°,0.050
4,H10-O1-C2-C3 -178°; O1-C2-C3-C4 -176°; C2-C3-C4-C5 -118°; C4-C5-C6-C7 -119°; C5-C6-C7-F8 180°,0.051
5,H10-O1-C2-C3 -64°; O1-C2-C3-C4 179°; C2-C3-C4-C5 115°; C4-C5-C6-C7 -117°; C5-C6-C7-F8 -180°,0.059